## Reaction energies (computed, gas phase, 298.15 K, ±3 kJ/mol)

{"reaction": "CCc1nnc(C)[nH]1 + ClCl (chlorine) = Cc1nnc(C(C)Cl)[nH]1 + Cl (hydrogen chloride)", "type": "chlorination of a saturated carbon", "delta_h_kj_per_mol": -124, "delta_g_kj_per_mol": -120, "log10_k": 21.1}
{"reaction": "CCc1nnc(C)[nH]1 + C (methane) = CC (ethane) + Cc1nnc(C)[nH]1", "type": "exchange of groups with methane", "delta_h_kj_per_mol": 9, "delta_g_kj_per_mol": 8, "log10_k": -1.3}
{"reaction": "CCc1nnc(C)[nH]1 + ClCl (chlorine) = Cc1nnc(CCCl)[nH]1 + Cl (hydrogen chloride)", "type": "chlorination of a saturated carbon", "delta_h_kj_per_mol": -125, "delta_g_kj_per_mol": -121, "log10_k": 21.2}